Isomers, calculated (gas phase, 298.15 K):

C11H12ClN5O2 (±1.2 kJ/mol):

| isomer | ΔH relative to the lowest isomer listed (kJ/mol) |
| --- | --- |
| C[C@@H]1C[C@H](CC(=O)c2nnc3nonc3n2)C[C@@H]1Cl | 0 |
| C[C@@H]1C[C@@H](CC(=O)c2nnc3nonc3n2)C[C@H]1Cl | 2 |
| C[C@@H]1C[C@H](CC(=O)c2nnc3nonc3n2)C[C@H]1Cl | 3 |
| C[C@@H]1C[C@@H](CC(=O)c2nnc3nonc3n2)C[C@@H]1Cl | 3 |

C10H11NO2 (±1 kJ/mol):

| isomer | ΔH relative to the lowest isomer listed (kJ/mol) |
| --- | --- |
| N/C=C\C(=O)COc1ccccc1 | 0 |
| N/C=C/C(=O)COc1ccccc1 | 20 |

C12H9NO (±1 kJ/mol):

| isomer | ΔH relative to the lowest isomer listed (kJ/mol) |
| --- | --- |
| C=C/C=C/C(=O)c1ccc(C#N)cc1 | 0 |
| C=C/C=C\C(=O)c1ccc(C#N)cc1 | 7 |

C10H15N (±2 kJ/mol):

| isomer | ΔH relative to the lowest isomer listed (kJ/mol) |
| --- | --- |
| CC[C@@H](C)c1ccc(N)cc1 | 0 |
| CC(C)(N)Cc1ccccc1 | 3 |
| C[C@@H](N)CCc1ccccc1 | 19 |
| CC(C)(CN)c1ccccc1 | 23 |
| CCC(C)(C)c1ccncc1 | 24 |
| C[C@@H](CCN)c1ccccc1 | 27 |